Calculated forces (hartree/bohr, ±0.00018) and positions (bohr), a distorted molecule. Atoms in the order of the SMILES, hydrogens last

## CC(=O)C/C=N\C(=O)C[Si](C)(C)C

Energy above the relaxed shape: 0.2113 hartree

atom	Fx (hartree/bohr)	Fy (hartree/bohr)	Fz (hartree/bohr)	x (bohr)	y (bohr)	z (bohr)
C1	-0.1097	0.0468	0.0231	-2.347	-4.998	6.159
C2	-0.1025	-0.0460	-0.2167	0.146	-4.062	7.045
O3	0.0655	0.0552	0.2552	0.543	-3.602	9.023
C4	-0.0150	0.0391	-0.1232	1.734	-3.522	4.940
C5	0.1128	-0.1913	0.3614	1.713	-0.528	4.025
N6	-0.1562	0.1579	-0.3380	1.092	0.673	2.456
C7	-0.0067	-0.0283	0.0225	-0.346	-0.793	0.196
O8	0.0451	0.0416	-0.0024	-2.305	-2.019	0.545
C9	-0.0803	0.0648	0.0338	1.105	-0.594	-2.202
Si10	0.0459	0.0059	-0.0072	0.016	2.396	-3.940
C11	0.0009	-0.0388	0.0312	-3.445	2.662	-4.060
C12	-0.1039	0.0202	-0.0094	1.585	2.205	-7.270
C13	0.0388	0.0174	-0.0173	1.549	5.138	-2.242
H14	0.0382	-0.0422	0.0306	-3.445	-3.480	4.757
H15	0.0369	0.0094	-0.0245	-3.860	-5.175	7.811
H16	0.0100	-0.0283	-0.0258	-2.494	-6.820	5.428
H17	0.0575	-0.0099	0.0047	3.547	-3.866	5.484
H18	0.0168	0.0039	0.0381	1.093	-4.487	3.070
H19	0.0101	-0.0194	-0.0108	2.254	0.648	5.766
H20	-0.0217	-0.0710	-0.0492	0.931	-2.076	-3.325
H21	0.0906	0.0164	0.0206	2.904	-0.507	-1.736
H22	-0.0167	0.0028	-0.0191	-3.779	4.484	-4.864
H23	0.0064	-0.0012	-0.0142	-4.163	2.766	-2.072
H24	-0.0003	0.0365	-0.0026	-4.189	0.780	-4.813
H25	0.0427	-0.0094	-0.0032	3.516	2.039	-7.377
H26	0.0241	-0.0011	0.0119	0.410	0.790	-8.352
H27	0.0169	-0.0104	0.0204	0.895	3.890	-8.436
H28	-0.0073	0.0042	-0.0179	1.212	5.307	-0.172
H29	0.0110	-0.0321	0.0329	1.083	6.958	-3.461
H30	-0.0500	0.0074	-0.0050	3.806	4.842	-2.304

Bond to hydrogen, length, relaxed length, force on H away from its neighbour:
C1–H14 2.340 2.061 -0.0636
C1–H15 2.247 2.052 -0.0436
C1–H16 1.969 2.062 0.0350
C4–H17 1.924 2.058 0.0573
C4–H18 2.200 2.056 -0.0390
C5–H19 2.170 2.055 -0.0167
C9–H20 1.868 2.059 0.0879
C9–H21 1.860 2.063 0.0935
C11–H22 2.019 2.061 0.0129
C11–H23 2.116 2.061 -0.0156
C11–H24 2.159 2.062 -0.0308
C12–H25 1.941 2.062 0.0435
C12–H26 2.134 2.060 -0.0186
C12–H27 2.162 2.062 -0.0245
C13–H28 2.104 2.062 -0.0161
C13–H29 2.240 2.063 -0.0463
C13–H30 2.277 2.061 -0.0504